Proton affinities, calculated (gas phase, 298.15 K, ±0.5 kcal/mol)

CC(C)(C)CC(C)(C)S:

ion formed	atom	proton affinity (kcal/mol)
CC(C)(C)CC(C)(C)[SH2+]	S	199.1

N#Cc1ccc(C2CCCCC2)cc1:

ion formed	atom	proton affinity (kcal/mol)
[NH+]#Cc1ccc(C2CCCCC2)cc1	N	198.8